Geometry, computed (gas phase, Å, at the energy minimum)

18
C7H9NS
C -1.47 -0.44 -0.14
C -0.32 0.85 -1.68
H -3.56 -0.10 -0.73
H -0.84 -1.23 1.60
C 1.51 0.25 1.31
C -0.19 0.01 -0.61
S -1.95 1.10 -2.13
H 0.47 1.33 -2.24
H 2.15 1.47 -0.43
C 2.26 0.50 0.03
C -2.51 0.08 -0.86
H 0.89 1.05 1.68
H 1.99 -0.36 2.06
H -2.47 -1.36 1.36
C 1.08 -0.41 0.02
N -1.57 -1.35 0.91
H 3.24 0.06 -0.08
H 1.29 -1.47 -0.05
SMILES: Nc1cscc1C1CC1

24
C11H11NS
C -2.54 0.76 0.62
C -1.11 2.54 1.38
H 0.45 -1.63 -3.18
H 0.52 0.78 -2.26
H -3.10 2.21 2.11
H 1.70 1.03 -1.00
H 1.15 -0.18 1.39
N 1.81 -0.91 1.17
C -0.11 2.10 0.52
H -0.94 3.40 2.01
H 1.93 -3.71 0.57
C -0.31 0.99 -0.30
C 1.00 -0.97 -1.17
H -3.48 0.23 0.66
C -2.33 1.87 1.43
C 0.78 0.51 -1.24
C 1.60 -2.98 -0.16
H 1.96 -1.50 1.97
C 0.79 -1.85 -2.19
H -1.69 -0.56 -0.85
S 1.17 -3.46 -1.75
H 0.84 2.62 0.48
C -1.54 0.32 -0.23
C 1.47 -1.63 0.02
SMILES: Nc1cscc1Cc1ccccc1

13
C4H6N2S
H -1.80 1.03 -1.82
S 0.20 -0.20 -2.46
N -1.33 0.78 1.03
H 2.06 -1.29 -1.31
C 1.16 -0.73 -1.14
C -0.61 0.37 -0.11
H 1.91 -1.22 1.35
C 0.61 -0.37 0.06
H 0.42 -0.91 1.98
H -0.72 1.21 1.71
H -2.09 1.40 0.80
C -0.95 0.52 -1.42
N 1.13 -0.58 1.34
SMILES: Nc1cscc1N

12
C4H5NOS
S -2.19 0.84 0.33
C 0.34 0.80 0.44
C -1.40 -0.51 -0.36
O 1.65 1.10 0.64
C -0.04 -0.41 -0.23
H 2.15 0.42 0.17
N 0.98 -1.29 -0.68
H -0.70 2.52 1.31
C -0.71 1.57 0.81
H -1.96 -1.31 -0.81
H 0.76 -1.68 -1.59
H 1.13 -2.05 -0.04
SMILES: Nc1cscc1O

12
C5H3BrO2S
H 2.56 0.74 1.89
O 0.90 2.02 1.06
S -0.91 -2.06 -1.06
C -1.71 -0.56 -1.28
C 1.01 0.84 0.87
O 2.03 0.12 1.39
H -2.60 -0.49 -1.87
C -1.07 0.45 -0.62
C 0.29 -1.35 -0.09
H 1.09 -1.94 0.32
Br -1.70 2.21 -0.68
C 0.10 0.00 0.07
SMILES: O=C(O)c1cscc1Br

19
C8H8O2S
C -0.63 -0.04 0.15
C -0.39 -2.24 -1.20
H 1.74 -1.77 -1.66
C 0.76 -1.35 -1.58
H -2.64 -0.59 -0.52
C 1.33 1.27 1.18
C 0.15 -1.25 -0.21
H -0.18 -3.28 -1.02
O 2.18 0.41 1.09
H 0.55 -0.54 -2.26
H -0.84 3.08 1.42
H -1.35 -2.04 -1.66
C -0.08 1.13 0.78
C -1.00 2.12 0.97
S -2.54 1.66 0.42
O 1.61 2.49 1.68
H 2.54 2.47 1.91
C -1.97 0.12 -0.08
H 0.76 -1.65 0.59
SMILES: O=C(O)c1cscc1C1CC1